# Conformers of C[Si](C)(C)[C@@]1(S(=O)(=O)Nc2nc[nH]n2)NC[C@@](N)(/C=C/F)[C@@H]1Cl (computed, gas phase, atoms numbered as in the SMILES, hydrogens last, machine-learned potential, ±0.1 kcal/mol)

{"conformer": "1", "shape": "C1-Si2-C5-S6 -86°; Si2-C5-S6-O7 164°; C5-S6-N9-C10 96°; S6-N9-C10-N11 -59°; C16-C17-N18-H39 -169°; hydrogen bond N15-H···N11 2.10 Å; hydrogen bond N18-H···O7 2.08 Å", "delta_e_kcal_per_mol": 0.00}
{"conformer": "2", "shape": "C1-Si2-C5-S6 64°; Si2-C5-S6-O7 64°; C5-S6-N9-C10 122°; S6-N9-C10-N11 125°; C16-C17-N18-H39 -57°; hydrogen bond N18-H···O8 2.12 Å", "delta_e_kcal_per_mol": 2.11}
{"conformer": "3", "shape": "C1-Si2-C5-S6 -76°; Si2-C5-S6-O7 -45°; C5-S6-N9-C10 101°; S6-N9-C10-N11 123°; C16-C17-N18-H39 -60°; hydrogen bond N15-H···N14 2.26 Å; hydrogen bond N18-H···O8 2.07 Å", "delta_e_kcal_per_mol": 2.27}
{"conformer": "4", "shape": "C1-Si2-C5-S6 -165°; Si2-C5-S6-O7 -55°; C5-S6-N9-C10 -78°; S6-N9-C10-N11 9°; C16-C17-N18-H39 -177°; hydrogen bond N15-H···N11 2.14 Å", "delta_e_kcal_per_mol": 4.31}
{"conformer": "5", "shape": "C1-Si2-C5-S6 -164°; Si2-C5-S6-O7 -54°; C5-S6-N9-C10 -98°; S6-N9-C10-N11 -134°; C16-C17-N18-H39 -43°; hydrogen bond N18-H···N14 2.28 Å", "delta_e_kcal_per_mol": 4.63}